Interaction energies of Cn1cccc1 and N, N···N (computed, isolated molecules, molecules kept rigid in the shapes that they have in contact, zero with the same shapes far apart, ±0.4 kJ/mol)

{"distance_angstrom": 2.80, "interaction_energy_kj_per_mol": -9}
{"distance_angstrom": 3.00, "interaction_energy_kj_per_mol": -18}
{"distance_angstrom": 3.20, "interaction_energy_kj_per_mol": -20}
{"distance_angstrom": 3.40, "interaction_energy_kj_per_mol": -19}
{"distance_angstrom": 3.60, "interaction_energy_kj_per_mol": -17}
{"distance_angstrom": 3.90, "interaction_energy_kj_per_mol": -13}
{"distance_angstrom": 4.20, "interaction_energy_kj_per_mol": -10}
{"distance_angstrom": 4.70, "interaction_energy_kj_per_mol": -6}
{"distance_angstrom": 5.20, "interaction_energy_kj_per_mol": -4}
{"distance_angstrom": 6.20, "interaction_energy_kj_per_mol": -2}
{"distance_angstrom": 7.20, "interaction_energy_kj_per_mol": -1}
{"distance_angstrom": 9.20, "interaction_energy_kj_per_mol": 0}